# Electron affinities of radicals (computed, isolated molecules, 298.15 K, from a machine-learned potential, ±3 kJ/mol)

| radical | anion | electron affinity (kJ/mol) |
| --- | --- | --- |
| CC(C)(C)[CH]C(=O)c1cccc(C(=O)O)c1 | CC(C)(C)[CH-]C(=O)c1cccc(C(=O)O)c1 | 223.7 |
| CC(C)(C)CC(=O)c1cccc(C([O])=O)c1 | CC(C)(C)CC(=O)c1cccc(C(=O)[O-])c1 | 375.1 |